# Tautomers, calculated (isolated molecules, 298.15 K, ±2 kJ/mol)

tautomer A: tautomer B, ΔH (A to B) (kJ/mol), ΔG (A to B) (kJ/mol), B at equilibrium (%)
C=CC=CC(=CO)S(C)(=O)=O: C=CC=CC(C=O)S(C)(=O)=O, 8, 3, 21
CC=CC=C(C=O)S(C)(=O)=O: C=CC=CC(C=O)S(C)(=O)=O, 15, 14, <1
N=CC(O)NCCc1ccccc1: NCC(=O)NCCc1ccccc1, -101, -102, >99
NC=C(O)NCCc1ccccc1: NCC(=O)NCCc1ccccc1, -111, -109, >99
NCC(O)=NCCc1ccccc1: NCC(=O)NCCc1ccccc1, -61, -61, >99
CC=C1C=C(c2ccccc2)N=N1: C=Cc1cc(-c2ccccc2)n[nH]1, -78, -77, >99
C=Cc1cc(-c2ccccc2)[nH]n1: C=Cc1cc(-c2ccccc2)n[nH]1, 0, 0, 55
CCNC(=C(O)O)c1ccc(C#N)cc1: CCNC(C(=O)O)c1ccc(C#N)cc1, -65, -68, >99
C=C(O)Oc1cc(C(C)=O)ccn1: CC(=O)Oc1cc(C(C)=O)ccn1, -88, -92, >99
C=C(O)c1ccnc(OC(C)=O)c1: CC(=O)Oc1cc(C(C)=O)ccn1, -46, -47, >99
C=C(O)Oc1cc(C(=C)O)ccn1: CC(=O)Oc1cc(C(C)=O)ccn1, -132, -138, >99
COC(O)=CCc1cccc(S(C)(=O)=O)c1: COC(=O)CCc1cccc(S(C)(=O)=O)c1, -106, -106, >99
C=CC(O)CC(O)=CF: C=CC(O)CC(=O)CF, -43, -46, >99
C=CC(O)C=C(O)CF: C=CC(O)CC(=O)CF, -33, -34, >99
CSC=C(O)c1cccc(CO)c1: CSCC(=O)c1cccc(CO)c1, -27, -26, >99
C=C(O)OCC(C)(C)Br: CC(=O)OCC(C)(C)Br, -107, -109, >99
COC(=O)c1ccc2c(c1)N=CC2[N+](=O)[O-]: COC(=O)c1ccc2c([N+](=O)[O-])c[nH]c2c1, -69, -67, >99
COC(=O)c1ccc2c(c1)N=CC2=[N+]([O-])O: COC(=O)c1ccc2c([N+](=O)[O-])c[nH]c2c1, -71, -70, >99
COC(=O)C1C=CC2=C([N+](=O)[O-])C=NC2=C1: COC(=O)c1ccc2c([N+](=O)[O-])c[nH]c2c1, -156, -155, >99
COC(O)=c1ccc2c(c1)N=CC=2[N+](=O)[O-]: COC(=O)c1ccc2c([N+](=O)[O-])c[nH]c2c1, -170, -169, >99
Nc1ccc(CC(=O)C=C2C=CNC=C2)cc1: Nc1ccc(CC(=O)Cc2ccncc2)cc1, -56, -54, >99
Nc1ccc(C=C(O)C=C2C=CNC=C2)cc1: Nc1ccc(CC(=O)Cc2ccncc2)cc1, -102, -99, >99
Nc1ccc(CC(O)=Cc2ccncc2)cc1: Nc1ccc(CC(=O)Cc2ccncc2)cc1, -34, -33, >99
Nc1ccc(C=C(O)Cc2ccncc2)cc1: Nc1ccc(CC(=O)Cc2ccncc2)cc1, -36, -35, >99
O=C(O)CC=C(O)c1ccc(Cl)cc1: O=C(O)CCC(=O)c1ccc(Cl)cc1, -39, -41, >99
O=C(CC=C(O)O)c1ccc(Cl)cc1: O=C(O)CCC(=O)c1ccc(Cl)cc1, -94, -96, >99
OC(O)=CC=C(O)c1ccc(Cl)cc1: O=C(O)CCC(=O)c1ccc(Cl)cc1, -128, -130, >99